## Bond lengths and angles (computed, gas phase, atoms numbered as in the SMILES, hydrogens last)

### O=C(CBr)OCOC(F)(F)F

| bond | length (Å) |
| --- | --- |
| O1=C2 | 1.197 |
| C2-C3 | 1.501 |
| C3-Br4 | 1.938 |
| C2-O5 | 1.357 |
| O5-C6 | 1.409 |
| C6-O7 | 1.414 |
| O7-C8 | 1.348 |
| C8-F9 | 1.336 |
| C8-F10 | 1.317 |
| C8-F11 | 1.333 |
| C3-H12 | 1.084 |
| C3-H13 | 1.082 |
| C6-H14 | 1.085 |
| C6-H15 | 1.083 |

| angle | value (degrees) |
| --- | --- |
| O1-C2-C3 | 125.0 |
| O1-C2-O5 | 124.3 |
| C3-C2-O5 | 110.7 |
| C2-C3-Br4 | 108.9 |
| C2-O5-C6 | 115.1 |
| O5-C6-O7 | 111.0 |
| C6-O7-C8 | 115.8 |
| O7-C8-F9 | 112.0 |
| O7-C8-F10 | 107.9 |
| O7-C8-F11 | 112.7 |
| F9-C8-F10 | 108.6 |
| F9-C8-F11 | 106.8 |
| F10-C8-F11 | 108.8 |

### C#COc1cc(N)n(CO)c1

| bond | length (Å) |
| --- | --- |
| C1#C2 | 1.202 |
| C2-O3 | 1.303 |
| O3-C4 | 1.386 |
| C4:C5 | 1.417 |
| C5:C6 | 1.375 |
| C6-N7 | 1.397 |
| C6:N8 | 1.367 |
| N8-C9 | 1.433 |
| C9-O10 | 1.411 |
| N8:C11 | 1.390 |
| C11:C4 | 1.364 |
| C1-H12 | 1.060 |
| C5-H13 | 1.075 |
| N7-H14 | 1.011 |
| N7-H15 | 1.007 |
| C9-H16 | 1.087 |
| C9-H17 | 1.089 |
| O10-H18 | 0.960 |
| C11-H19 | 1.074 |

| angle | value (degrees) |
| --- | --- |
| C1-C2-O3 | 178.3 |
| C2-O3-C4 | 115.5 |
| O3-C4-C5 | 121.8 |
| O3-C4-C11 | 128.1 |
| C5-C4-C11 | 110.1 |
| C4-C5-C6 | 105.5 |
| C5-C6-N7 | 132.1 |
| C5-C6-N8 | 108.9 |
| N7-C6-N8 | 118.9 |
| C6-N8-C9 | 124.1 |
| C6-N8-C11 | 109.6 |
| C9-N8-C11 | 126.2 |
| N8-C9-O10 | 112.7 |
| N8-C11-C4 | 105.8 |

### CC(=O)CCC(=N)c1ccc(F)cc1

| bond | length (Å) |
| --- | --- |
| C1-C2 | 1.503 |
| C2=O3 | 1.213 |
| C2-C4 | 1.514 |
| C4-C5 | 1.515 |
| C5-C6 | 1.511 |
| C6=N7 | 1.277 |
| C6-C8 | 1.486 |
| C8:C9 | 1.397 |
| C9:C10 | 1.389 |
| C10:C11 | 1.383 |
| C11-F12 | 1.342 |
| C11:C13 | 1.383 |
| C13:C14 | 1.389 |
| C14:C8 | 1.396 |
| C1-H15 | 1.085 |
| C1-H16 | 1.090 |
| C1-H17 | 1.091 |
| C4-H18 | 1.090 |
| C4-H19 | 1.094 |
| C5-H20 | 1.093 |
| C5-H21 | 1.087 |
| N7-H22 | 1.019 |
| C9-H23 | 1.081 |
| C10-H24 | 1.080 |
| C13-H25 | 1.080 |
| C14-H26 | 1.082 |

| angle | value (degrees) |
| --- | --- |
| C1-C2-O3 | 122.0 |
| C1-C2-C4 | 116.5 |
| O3-C2-C4 | 121.5 |
| C2-C4-C5 | 111.5 |
| C4-C5-C6 | 112.1 |
| C5-C6-N7 | 118.6 |
| C5-C6-C8 | 117.9 |
| N7-C6-C8 | 123.4 |
| C6-C8-C9 | 120.5 |
| C6-C8-C14 | 120.2 |
| C9-C8-C14 | 119.2 |
| C8-C9-C10 | 120.6 |
| C9-C10-C11 | 118.6 |
| C10-C11-F12 | 118.8 |

### O=C(O[C@H]1C[C@H]2CCCC[C@H]2CN1)C1CCCCCCC1

| bond | length (Å) |
| --- | --- |
| O1=C2 | 1.209 |
| C2-O3 | 1.341 |
| O3-C4 | 1.476 |
| C4-C5 | 1.517 |
| C5-C6 | 1.532 |
| C6-C7 | 1.531 |
| C7-C8 | 1.524 |
| C8-C9 | 1.524 |
| C9-C10 | 1.526 |
| C10-C11 | 1.529 |
| C11-C12 | 1.524 |
| C12-N13 | 1.460 |
| C2-C14 | 1.514 |
| C14-C15 | 1.547 |
| C15-C16 | 1.529 |
| C16-C17 | 1.530 |
| C17-C18 | 1.536 |
| C18-C19 | 1.533 |
| C19-C20 | 1.525 |
| C20-C21 | 1.524 |
| N13-C4 | 1.420 |
| C21-C14 | 1.528 |
| C11-C6 | 1.536 |
| C4-H22 | 1.087 |
| C5-H23 | 1.091 |
| C5-H24 | 1.091 |
| C6-H25 | 1.096 |
| C7-H26 | 1.091 |
| C7-H27 | 1.093 |
| C8-H28 | 1.095 |
| C8-H29 | 1.091 |
| C9-H30 | 1.093 |
| C9-H31 | 1.091 |
| C10-H32 | 1.093 |
| C10-H33 | 1.094 |
| C11-H34 | 1.094 |
| C12-H35 | 1.097 |
| C12-H36 | 1.090 |
| N13-H37 | 1.010 |
| C14-H38 | 1.090 |
| C15-H39 | 1.092 |
| C15-H40 | 1.091 |
| C16-H41 | 1.095 |
| C16-H42 | 1.093 |
| C17-H43 | 1.091 |
| C17-H44 | 1.093 |
| C18-H45 | 1.091 |
| C18-H46 | 1.091 |
| C19-H47 | 1.093 |
| C19-H48 | 1.093 |
| C20-H49 | 1.092 |
| C20-H50 | 1.092 |
| C21-H51 | 1.091 |
| C21-H52 | 1.093 |

| angle | value (degrees) |
| --- | --- |
| O1-C2-O3 | 123.5 |
| O1-C2-C14 | 125.8 |
| O3-C2-C14 | 110.6 |
| C2-O3-C4 | 115.6 |
| O3-C4-C5 | 106.0 |
| O3-C4-N13 | 113.2 |
| C5-C4-N13 | 111.3 |
| C4-C5-C6 | 114.1 |
| C5-C6-C7 | 113.4 |
| C5-C6-C11 | 110.0 |
| C7-C6-C11 | 112.1 |
| C6-C7-C8 | 111.2 |
| C7-C8-C9 | 110.4 |
| C8-C9-C10 | 110.5 |

### N#Cc1cc(Cl)c2c(F)nnnc2c1C#Cc1cnncn1

| bond | length (Å) |
| --- | --- |
| N1#C2 | 1.158 |
| C2-C3 | 1.433 |
| C3:C4 | 1.408 |
| C4:C5 | 1.374 |
| C5-Cl6 | 1.715 |
| C5:C7 | 1.418 |
| C7:C8 | 1.418 |
| C8-F9 | 1.316 |
| C8:N10 | 1.291 |
| N10:N11 | 1.367 |
| N11:N12 | 1.280 |
| N12:C13 | 1.369 |
| C13:C14 | 1.420 |
| C14-C15 | 1.417 |
| C15#C16 | 1.209 |
| C16-C17 | 1.427 |
| C17:C18 | 1.403 |
| C18:N19 | 1.324 |
| N19:N20 | 1.334 |
| N20:C21 | 1.330 |
| C21:N22 | 1.336 |
| C14:C3 | 1.390 |
| N22:C17 | 1.329 |
| C13:C7 | 1.405 |
| C4-H23 | 1.080 |
| C18-H24 | 1.081 |
| C21-H25 | 1.080 |

| angle | value (degrees) |
| --- | --- |
| N1-C2-C3 | 179.9 |
| C2-C3-C4 | 119.0 |
| C2-C3-C14 | 119.4 |
| C4-C3-C14 | 121.6 |
| C3-C4-C5 | 120.7 |
| C4-C5-Cl6 | 118.2 |
| C4-C5-C7 | 119.5 |
| Cl6-C5-C7 | 122.4 |
| C5-C7-C8 | 128.6 |
| C5-C7-C13 | 119.6 |
| C8-C7-C13 | 111.9 |
| C7-C8-F9 | 119.5 |
| C7-C8-N10 | 124.7 |
| F9-C8-N10 | 115.7 |